Bond strengths of O=C(CCO)NCCl, calculated (isolated molecules, 298.15 K, ±1.9 kJ/mol)

bond: radicals formed | bond dissociation enthalpy (kJ/mol)
C-C: O=[C]NCCl + [CH2]CO | 384.5
C-C: [CH2]C(=O)NCCl + [CH2]O | 365.6
C-O: [CH2]CC(=O)NCCl + [OH] | 405.0
C-N: O=[C]CCO + [NH]CCl | 407.9
C-N: [NH]C(=O)CCO + [CH2]Cl | 400.2
C-Cl: [CH2]NC(=O)CCO + [Cl] | 327.0
C-H: O=C([CH]CO)NCCl + [H] | 402.0
C-H: O=C(C[CH]O)NCCl + [H] | 402.9
O-H: [O]CCC(=O)NCCl + [H] | 448.2
N-H: O=C(CCO)[N]CCl + [H] | 460.6
C-H: O=C(CCO)N[CH]Cl + [H] | 398.3